**Calculated enthalpies of homolysis of CC(CC(C)(C)C)[N+](=O)[O-] (gas phase, 298.15 K, from a machine-learned potential, ±0.5 kcal/mol)**

bond	radicals formed	enthalpy of homolysis (kcal/mol)
C-C	[CH3] (methyl radical) + CC(C)(C)C[CH][N+](=O)[O-]	86.4
C-C	C[CH][N+](=O)[O-] + [CH2]C(C)(C)C	86.4
C-C	[CH2]C(C)[N+](=O)[O-] + C[C](C)C (tert-butyl radical)	87.4
C-C	C[C](C)CC(C)[N+](=O)[O-] + [CH3] (methyl radical)	85.5
C-H	[CH2]C(CC(C)(C)C)[N+](=O)[O-] + [H] (hydrogen atom)	103.2
C-H	C[C](CC(C)(C)C)[N+](=O)[O-] + [H] (hydrogen atom)	92.2
C-H	CC([CH]C(C)(C)C)[N+](=O)[O-] + [H] (hydrogen atom)	99.1
C-H	[CH2]C(C)(C)CC(C)[N+](=O)[O-] + [H] (hydrogen atom)	101.9
C-N	C[CH]CC(C)(C)C + O=[N+][O-]	62.2